Distorted molecules: calculated positions (Å), relaxed positions (Å), forces (eV/Å, ±0.009) and work on the way back, half of force times distance (eV); atoms in the order of the SMILES, hydrogens last

C/N=C(/CC(F)F)N(C)C

atom x y z x0 y0 z0 Fx Fy Fz work
C1 -1.30 -1.32 1.89 -1.32 -1.32 1.86 -1.83 -0.57 -2.70 0.06
N2 -0.35 -0.27 1.69 -0.33 -0.28 1.73 0.91 -0.23 1.21 0.03
C3 0.34 -0.19 0.61 0.27 -0.11 0.62 -2.11 1.99 3.06 0.17
C4 1.39 0.95 0.74 1.36 0.95 0.62 -3.05 -0.54 -12.00 0.77
C5 0.74 2.29 0.27 0.75 2.29 0.32 1.14 0.15 3.77 0.10
F6 1.78 3.29 0.29 1.72 3.25 0.29 -1.75 -1.49 -0.56 0.08
F7 0.13 2.25 -0.89 0.17 2.28 -0.92 0.34 -0.02 -1.04 0.02
N8 -0.05 -0.81 -0.52 -0.01 -0.80 -0.57 2.93 0.39 -2.84 0.13
C9 -1.41 -0.63 -1.13 -1.35 -0.64 -1.12 2.57 0.01 0.52 0.08
C10 1.05 -0.71 -1.56 0.99 -0.83 -1.62 -6.59 -1.83 -3.31 0.41
H11 -1.14 -2.18 1.16 -1.19 -2.13 1.14 -0.32 1.04 0.72 0.03
H12 -1.30 -1.75 2.85 -1.26 -1.73 2.87 0.42 0.03 1.23 0.02
H13 -2.37 -0.93 1.74 -2.33 -0.92 1.75 1.33 -0.53 0.10 0.02
H14 2.13 0.82 -0.13 2.14 0.77 -0.12 -0.29 -0.07 1.68 0.01
H15 1.79 1.00 1.58 1.80 0.99 1.61 3.27 0.49 7.31 0.12
H16 0.01 2.55 1.04 -0.01 2.59 1.04 0.22 0.55 -0.38 0.01
H17 -2.04 -0.48 -0.32 -2.08 -0.50 -0.32 -1.63 0.23 1.48 0.03
H18 -1.66 -1.54 -1.63 -1.63 -1.53 -1.69 -0.13 0.11 -0.57 0.02
H19 -1.36 0.30 -1.69 -1.40 0.23 -1.78 -0.32 -0.10 -0.74 0.04
H20 1.91 -1.07 -1.29 1.96 -1.11 -1.22 4.32 -1.08 2.04 0.20
H21 0.70 -1.56 -2.25 0.70 -1.60 -2.34 0.59 1.22 0.33 -0.04
H22 1.07 0.17 -2.22 1.08 0.12 -2.16 -0.04 0.25 0.70 0.01

Sum of the work: 2.33 eV. Energy above the relaxed shape: 2.26 eV

N#CCC1=CCC[C@H]1CCl

atom x y z x0 y0 z0 Fx Fy Fz work
N1 0.12 -2.51 2.68 0.15 -2.51 2.66 1.24 3.69 -1.15 0.03
C2 0.50 -1.43 2.34 0.49 -1.46 2.32 -0.74 -3.47 1.05 0.05
C3 0.97 -0.13 1.84 0.90 -0.14 1.83 -3.71 0.86 1.01 0.12
C4 0.07 0.31 0.70 0.04 0.31 0.69 -1.01 0.84 -0.42 0.02
C5 -0.56 1.48 0.56 -0.64 1.46 0.62 -0.51 -0.38 1.63 0.07
C6 -1.44 1.61 -0.58 -1.43 1.56 -0.66 0.43 -1.68 -3.73 0.19
C7 -0.82 0.42 -1.52 -0.83 0.44 -1.52 -1.92 2.95 -1.41 0.04
C8 -0.31 -0.47 -0.50 -0.19 -0.54 -0.53 5.34 -3.92 -0.40 0.46
C9 1.11 -1.20 -1.08 1.05 -1.25 -1.06 -1.95 -0.48 1.89 0.09
Cl10 2.44 -0.13 -1.38 2.39 -0.12 -1.40 0.44 0.72 -0.15 -0.01
H11 1.92 -0.12 1.49 1.95 -0.22 1.51 3.12 -0.55 -0.85 0.07
H12 0.90 0.63 2.65 0.86 0.58 2.65 -0.02 -0.57 -0.42 0.01
H13 -0.73 2.19 1.29 -0.67 2.20 1.40 0.61 1.31 1.62 0.11
H14 -1.27 2.54 -1.11 -1.34 2.54 -1.13 -0.52 0.25 0.12 0.02
H15 -2.50 1.37 -0.49 -2.49 1.40 -0.46 0.04 0.50 0.66 0.02
H16 -1.52 -0.02 -2.25 -1.57 -0.04 -2.16 0.06 0.09 0.73 0.03
H17 -0.08 0.94 -2.17 -0.05 0.86 -2.16 0.11 -0.66 0.80 0.03
H18 -0.86 -1.38 -0.28 -0.89 -1.35 -0.27 -0.56 0.23 0.11 0.01
H19 1.46 -1.96 -0.35 1.43 -1.97 -0.34 -0.28 0.52 -0.30 0.00
H20 0.87 -1.72 -1.98 0.83 -1.77 -1.99 -0.15 -0.23 -0.79 0.01

Sum of the work: 1.38 eV. Energy above the relaxed shape: 1.46 eV

COC[C@H]1CC=CC(=O)C1

atom x y z x0 y0 z0 Fx Fy Fz work
C1 0.41 2.40 -2.24 0.42 2.41 -2.22 2.06 1.40 0.94 0.03
O2 0.50 1.37 -1.29 0.49 1.36 -1.28 -0.10 -0.30 0.19 0.00
C3 -0.78 1.01 -0.84 -0.79 0.97 -0.83 -0.70 -1.74 0.45 0.04
C4 -0.66 -0.16 0.20 -0.64 -0.15 0.17 1.16 0.96 -1.63 0.04
C5 0.03 -1.37 -0.46 0.00 -1.39 -0.45 -1.73 -0.78 1.05 0.04
C6 0.29 -2.45 0.58 0.29 -2.44 0.58 -0.11 1.50 -0.19 0.01
C7 0.38 -2.13 1.88 0.40 -2.18 1.89 0.24 -3.25 0.69 0.09
C8 0.25 -0.83 2.45 0.28 -0.81 2.42 0.42 2.03 -1.96 0.06
O9 0.35 -0.57 3.62 0.32 -0.59 3.62 -0.10 -0.14 1.42 0.00
C10 0.16 0.28 1.40 0.15 0.29 1.40 -1.48 0.84 1.39 0.01
H11 -0.16 2.11 -3.07 -0.15 2.10 -3.10 -0.68 -0.48 -1.32 0.02
H12 -0.07 3.28 -1.78 -0.06 3.29 -1.78 0.00 0.05 -0.09 0.00
H13 1.46 2.70 -2.53 1.44 2.66 -2.51 -1.36 -0.50 0.24 0.03
H14 -1.30 1.84 -0.35 -1.30 1.83 -0.37 0.07 0.26 -0.11 0.00
H15 -1.42 0.62 -1.68 -1.39 0.64 -1.69 0.52 0.47 0.44 0.01
H16 -1.66 -0.43 0.49 -1.65 -0.42 0.50 -0.42 -0.15 0.19 0.00
H17 -0.63 -1.79 -1.23 -0.64 -1.80 -1.22 0.13 0.11 0.03 0.00
H18 0.94 -1.10 -0.94 0.93 -1.10 -0.94 1.03 0.49 -0.51 -0.01
H19 0.42 -3.45 0.22 0.43 -3.46 0.23 0.12 -0.38 0.12 0.00
H20 0.57 -2.95 2.61 0.59 -2.96 2.61 -0.17 0.64 -0.54 0.00
H21 -0.29 1.20 1.91 -0.30 1.16 1.89 0.43 -1.05 -0.60 0.02
H22 1.15 0.57 1.09 1.16 0.58 1.09 0.66 0.03 -0.20 0.00

Sum of the work: 0.39 eV. Energy above the relaxed shape: 0.39 eV

CO/C=C/c1ccco1

atom x y z x0 y0 z0 Fx Fy Fz work
C1 -1.53 -2.27 -1.49 -1.62 -2.39 -1.56 -4.82 -9.21 0.36 0.76
O2 -1.15 -1.32 -2.21 -1.09 -1.27 -2.24 4.75 8.18 -1.47 0.37
C3 -0.39 -0.31 -1.38 -0.44 -0.37 -1.48 -2.17 0.53 -17.35 0.91
C4 -0.27 -0.37 -0.22 -0.26 -0.42 -0.15 3.39 1.59 15.57 0.52
C5 0.47 0.66 0.63 0.44 0.61 0.58 -2.86 -4.09 -5.85 0.29
C6 0.75 0.80 1.85 0.73 0.74 1.91 -1.54 -4.69 9.18 0.43
C7 1.42 1.99 2.12 1.45 1.97 2.04 0.28 0.75 -1.78 0.07
C8 1.50 2.49 0.86 1.54 2.49 0.80 2.45 3.10 -1.72 0.10
O9 0.96 1.62 -0.07 0.93 1.67 -0.11 1.73 4.51 -1.31 0.11
H10 -2.09 -3.02 -2.41 -2.10 -3.01 -2.31 1.27 1.42 2.77 0.14
H11 -0.73 -3.00 -1.09 -0.82 -2.96 -1.07 -1.06 1.35 0.02 0.07
H12 -2.43 -2.07 -0.83 -2.35 -2.08 -0.81 1.32 -0.25 0.01 0.05
H13 0.07 0.48 -1.99 -0.07 0.45 -2.07 -0.79 -0.66 -0.03 0.07
H14 -0.55 -1.16 0.32 -0.64 -1.24 0.45 -1.32 -2.45 1.77 0.27
H15 0.38 -0.03 2.63 0.47 0.04 2.68 1.00 2.19 -1.66 0.08
H16 1.86 2.41 2.98 1.84 2.40 2.95 0.06 0.15 0.77 -0.01
H17 2.09 3.44 0.46 1.99 3.38 0.40 -1.68 -2.42 0.73 0.13

Sum of the work: 4.37 eV. Energy above the relaxed shape: 4.28 eV

C#CCC[C@H](C#N)CO

atom x y z x0 y0 z0 Fx Fy Fz work
C1 1.19 3.50 -1.35 1.22 3.51 -1.37 0.51 0.85 -0.14 0.01
C2 0.69 2.41 -1.36 0.71 2.42 -1.35 -0.26 -0.49 -0.03 -0.01
C3 0.10 1.08 -1.30 0.11 1.09 -1.28 -0.43 1.06 1.68 0.02
C4 0.38 0.45 0.09 0.37 0.43 0.07 -0.89 -1.69 -2.55 0.05
C5 -0.22 -1.00 0.11 -0.20 -0.99 0.14 1.86 0.95 2.27 0.06
C6 -1.62 -0.99 -0.02 -1.65 -1.00 -0.05 -4.50 -0.10 -1.15 0.09
N7 -2.80 -1.00 -0.19 -2.80 -1.02 -0.15 2.88 0.03 0.61 0.01
C8 0.15 -1.66 1.45 0.12 -1.65 1.49 -1.57 0.55 1.25 0.05
O9 -0.31 -2.98 1.55 -0.33 -2.99 1.55 -0.22 -0.22 -0.16 0.00
H10 1.67 4.44 -1.41 1.67 4.47 -1.41 -0.14 -0.13 0.08 0.00
H11 0.49 0.48 -2.06 0.51 0.48 -2.09 0.52 -0.92 -1.01 0.02
H12 -0.98 1.17 -1.45 -0.97 1.17 -1.45 -0.07 -0.10 -0.04 0.00
H13 -0.05 1.01 0.86 -0.06 1.03 0.86 -0.62 1.02 1.25 0.01
H14 1.42 0.35 0.21 1.45 0.37 0.24 1.18 0.05 0.31 0.02
H15 0.25 -1.61 -0.61 0.24 -1.61 -0.65 0.30 -0.57 -1.29 0.02
H16 1.21 -1.67 1.62 1.20 -1.69 1.61 0.75 -0.06 -0.26 0.00
H17 -0.28 -1.06 2.30 -0.30 -1.05 2.29 0.33 -0.26 -0.78 0.00
H18 -1.27 -2.98 1.57 -1.29 -2.99 1.56 0.38 0.02 -0.01 0.00

Sum of the work: 0.36 eV. Energy above the relaxed shape: 0.34 eV

C=CCc1nccc(F)n1

atom x y z x0 y0 z0 Fx Fy Fz work
C1 2.95 -0.33 0.71 3.01 -0.42 0.74 8.17 1.43 5.25 0.26
C2 1.87 -0.88 0.69 1.82 -0.97 0.57 -11.31 -6.64 -2.58 0.74
C3 0.97 -0.86 -0.70 1.03 -0.88 -0.71 2.95 -1.67 0.78 0.10
C4 -0.20 -0.07 -0.43 -0.27 -0.15 -0.47 -4.96 -1.15 0.81 0.20
N5 -0.45 1.11 -0.92 -0.40 1.07 -0.99 3.00 -1.10 -0.34 0.11
C6 -1.61 1.67 -0.68 -1.56 1.70 -0.73 2.52 4.28 -2.74 0.20
C7 -2.58 1.02 -0.12 -2.57 1.13 0.03 -7.76 2.57 3.55 0.37
C8 -2.35 -0.21 0.43 -2.29 -0.14 0.50 -1.14 -0.39 2.56 0.04
F9 -3.16 -0.78 1.40 -3.20 -0.76 1.24 -0.13 1.01 -1.61 0.14
N10 -1.25 -0.78 0.36 -1.18 -0.79 0.28 5.41 -0.88 -1.85 0.27
H11 3.48 0.03 -0.11 3.49 0.14 -0.06 0.76 1.18 -1.16 0.04
H12 3.48 -0.55 1.76 3.55 -0.51 1.67 -0.38 1.06 -2.48 0.12
H13 1.31 -1.66 1.38 1.35 -1.52 1.38 1.58 2.30 -0.61 0.19
H14 1.62 -0.34 -1.40 1.59 -0.34 -1.47 -0.18 0.21 -0.30 0.01
H15 0.76 -1.91 -1.15 0.79 -1.88 -1.07 0.14 1.84 1.30 0.08
H16 -1.55 2.77 -1.07 -1.67 2.69 -1.15 -1.16 -1.97 1.05 0.11
H17 -3.55 1.67 0.30 -3.50 1.63 0.24 2.50 -2.06 -1.61 0.15

Sum of the work: 3.13 eV. Energy above the relaxed shape: 3.29 eV